## Bond lengths and angles (computed, isolated molecules, atoms numbered as in the SMILES, hydrogens last)

### Nc1ccc(/C=C/[C@H]2CO2)cc1

| bond | length (Å) |
| --- | --- |
| N1-C2 | 1.396 |
| C2:C3 | 1.399 |
| C3:C4 | 1.384 |
| C4:C5 | 1.399 |
| C5-C6 | 1.464 |
| C6=C7 | 1.338 |
| C7-C8 | 1.478 |
| C8-C9 | 1.469 |
| C9-O10 | 1.429 |
| C5:C11 | 1.397 |
| C11:C12 | 1.388 |
| C12:C2 | 1.394 |
| O10-C8 | 1.425 |

| angle | value (degrees) |
| --- | --- |
| N1-C2-C3 | 120.5 |
| N1-C2-C12 | 120.9 |
| C3-C2-C12 | 118.5 |
| C2-C3-C4 | 120.7 |
| C3-C4-C5 | 121.4 |
| C4-C5-C6 | 123.5 |
| C4-C5-C11 | 117.4 |
| C6-C5-C11 | 119.1 |
| C5-C6-C7 | 126.7 |
| C6-C7-C8 | 122.8 |
| C7-C8-C9 | 121.8 |
| C7-C8-O10 | 117.0 |
| C9-C8-O10 | 59.1 |
| C8-C9-O10 | 58.9 |

### Nc1ccc(/C=C\[C@H]2CO2)cc1

| bond | length (Å) |
| --- | --- |
| N1-C2 | 1.395 |
| C2:C3 | 1.396 |
| C3:C4 | 1.387 |
| C4:C5 | 1.398 |
| C5-C6 | 1.470 |
| C6=C7 | 1.341 |
| C7-C8 | 1.473 |
| C8-C9 | 1.463 |
| C9-O10 | 1.426 |
| C5:C11 | 1.398 |
| C11:C12 | 1.386 |
| C12:C2 | 1.396 |
| O10-C8 | 1.444 |

| angle | value (degrees) |
| --- | --- |
| N1-C2-C3 | 120.8 |
| N1-C2-C12 | 120.6 |
| C3-C2-C12 | 118.6 |
| C2-C3-C4 | 120.6 |
| C3-C4-C5 | 121.2 |
| C4-C5-C6 | 122.6 |
| C4-C5-C11 | 117.6 |
| C6-C5-C11 | 119.8 |
| C5-C6-C7 | 127.0 |
| C6-C7-C8 | 125.2 |
| C7-C8-C9 | 120.7 |
| C7-C8-O10 | 116.3 |
| C9-C8-O10 | 58.8 |
| C8-C9-O10 | 59.9 |

### Nc1ccc(/C=C\CC(=O)O)cc1

| bond | length (Å) |
| --- | --- |
| N1-C2 | 1.396 |
| C2:C3 | 1.395 |
| C3:C4 | 1.388 |
| C4:C5 | 1.398 |
| C5-C6 | 1.468 |
| C6=C7 | 1.340 |
| C7-C8 | 1.495 |
| C8-C9 | 1.506 |
| C9=O10 | 1.202 |
| C9-O11 | 1.350 |
| C5:C12 | 1.399 |
| C12:C13 | 1.385 |
| C13:C2 | 1.397 |

| angle | value (degrees) |
| --- | --- |
| N1-C2-C3 | 120.8 |
| N1-C2-C13 | 120.7 |
| C3-C2-C13 | 118.5 |
| C2-C3-C4 | 120.7 |
| C3-C4-C5 | 121.4 |
| C4-C5-C6 | 123.7 |
| C4-C5-C12 | 117.3 |
| C6-C5-C12 | 119.0 |
| C5-C6-C7 | 128.2 |
| C6-C7-C8 | 126.3 |
| C7-C8-C9 | 112.3 |
| C8-C9-O10 | 126.6 |
| C8-C9-O11 | 110.9 |
| O10-C9-O11 | 122.5 |

### Nc1ccc(/C=C/O)cc1

| bond | length (Å) |
| --- | --- |
| N1-C2 | 1.399 |
| C2:C3 | 1.397 |
| C3:C4 | 1.386 |
| C4:C5 | 1.399 |
| C5-C6 | 1.466 |
| C6=C7 | 1.336 |
| C7-O8 | 1.362 |
| C5:C9 | 1.397 |
| C9:C10 | 1.388 |
| C10:C2 | 1.394 |

| angle | value (degrees) |
| --- | --- |
| N1-C2-C3 | 120.7 |
| N1-C2-C10 | 120.9 |
| C3-C2-C10 | 118.4 |
| C2-C3-C4 | 120.8 |
| C3-C4-C5 | 121.4 |
| C4-C5-C6 | 123.1 |
| C4-C5-C9 | 117.3 |
| C6-C5-C9 | 119.6 |
| C5-C6-C7 | 125.0 |
| C6-C7-O8 | 125.8 |
| C5-C9-C10 | 121.7 |
| C9-C10-C2 | 120.5 |

### Nc1ccc(/C=C/[N+](=O)[O-])cc1

| bond | length (Å) |
| --- | --- |
| N1-C2 | 1.386 |
| C2:C3 | 1.396 |
| C3:C4 | 1.385 |
| C4:C5 | 1.398 |
| C5-C6 | 1.453 |
| C6=C7 | 1.335 |
| C7-N8 | 1.448 |
| N8=O9 | 1.227 |
| N8-O10 | 1.224 |
| C5:C11 | 1.401 |
| C11:C12 | 1.381 |
| C12:C2 | 1.402 |

| angle | value (degrees) |
| --- | --- |
| N1-C2-C3 | 120.9 |
| N1-C2-C12 | 120.4 |
| C3-C2-C12 | 118.7 |
| C2-C3-C4 | 120.2 |
| C3-C4-C5 | 121.5 |
| C4-C5-C6 | 118.8 |
| C4-C5-C11 | 117.8 |
| C6-C5-C11 | 123.4 |
| C5-C6-C7 | 126.2 |
| C6-C7-N8 | 120.2 |
| C7-N8-O9 | 115.7 |
| C7-N8-O10 | 119.6 |
| O9-N8-O10 | 124.7 |
| C5-C11-C12 | 121.1 |

### Nc1ccc(/C=C\[N+](=O)[O-])cc1

| bond | length (Å) |
| --- | --- |
| N1-C2 | 1.387 |
| C2:C3 | 1.400 |
| C3:C4 | 1.382 |
| C4:C5 | 1.401 |
| C5-C6 | 1.458 |
| C6=C7 | 1.340 |
| C7-N8 | 1.448 |
| N8=O9 | 1.227 |
| N8-O10 | 1.224 |
| C5:C11 | 1.400 |
| C11:C12 | 1.384 |
| C12:C2 | 1.397 |

| angle | value (degrees) |
| --- | --- |
| N1-C2-C3 | 120.5 |
| N1-C2-C12 | 120.8 |
| C3-C2-C12 | 118.6 |
| C2-C3-C4 | 121.0 |
| C3-C4-C5 | 120.9 |
| C4-C5-C6 | 125.4 |
| C4-C5-C11 | 117.6 |
| C6-C5-C11 | 116.9 |
| C5-C6-C7 | 134.8 |
| C6-C7-N8 | 127.0 |
| C7-N8-O9 | 115.6 |
| C7-N8-O10 | 119.7 |
| O9-N8-O10 | 124.7 |
| C5-C11-C12 | 121.8 |